Bonds broken and formed, calculated (gas phase, 298.15 K, bond dissociation enthalpies in kcal/mol, from a machine-learned potential, ±0.6 kcal/mol)

CSc1cc2cccc(C3CC3)c2[nH]1 + Cl -> Clc1cc2cccc(C3CC3)c2[nH]1 + CS: ΔH 8.7 kcal/mol
  broken: C-S in CSc1cc2cccc(C3CC3)c2[nH]1 93.4, Cl-H in Cl 103.0
  formed: C-Cl in Clc1cc2cccc(C3CC3)c2[nH]1 101.6, S-H in CS 86.1

CSc1cc2cccc(F)c2[nH]1 + [H][H] -> F + CSc1cc2ccccc2[nH]1: ΔH -19.7 kcal/mol
  broken: F-C in CSc1cc2cccc(F)c2[nH]1 125.6, H-H in [H][H] 104.1
  formed: F-H in F 136.3, C-H in CSc1cc2ccccc2[nH]1 113.1

CSc1cc2cccc(NC(C)=O)c2[nH]1 + O -> CSc1cc2cccc(O)c2[nH]1 + CC(N)=O: ΔH 7.9 kcal/mol
  broken: C-N in CSc1cc2cccc(NC(C)=O)c2[nH]1 113.0, O-H in O 118.6
  formed: C-O in CSc1cc2cccc(O)c2[nH]1 112.1, N-H in CC(N)=O 111.6

CSc1cc2cccc(S(C)(=O)=O)c2[nH]1 + Cl -> CSc1cc2c(Cl)ccc(S(C)(=O)=O)c2[nH]1 + [H][H]: ΔH 14.1 kcal/mol
  broken: C-H in CSc1cc2cccc(S(C)(=O)=O)c2[nH]1 113.2, Cl-H in Cl 103.0
  formed: C-Cl in CSc1cc2c(Cl)ccc(S(C)(=O)=O)c2[nH]1 98.0, H-H in [H][H] 104.1